Calculated conformers (isolated molecules, atoms numbered as in the SMILES, hydrogens last, from a machine-learned potential, ±0.004 eV)

CC(=O)N[C@](NO)(P(C)C)[Si](C)(C)N1C[C@@H]([N+](=O)[O-])C[C@H]1C(C)=O:

{"conformer": "1", "shape": "C1-C2-N4-C5 -178°; C2-N4-C5-N6 -43°; N4-C5-N6-O7 91°; C5-N6-O7-H30 -79°; N4-C5-P8-C9 65°; hydrogen bond O7-H···O3 1.76 Å", "relative_energy_ev": 0.000}
{"conformer": "2", "shape": "C1-C2-N4-C5 179°; C2-N4-C5-N6 36°; N4-C5-N6-O7 -87°; C5-N6-O7-H30 80°; N4-C5-P8-C9 53°; hydrogen bond O7-H···O3 1.74 Å", "relative_energy_ev": 0.175}
{"conformer": "3", "shape": "C1-C2-N4-C5 179°; C2-N4-C5-N6 -41°; N4-C5-N6-O7 -57°; C5-N6-O7-H30 -143°; N4-C5-P8-C9 146°; hydrogen bond N6-H···O3 1.99 Å", "relative_energy_ev": 0.242}
{"conformer": "4", "shape": "C1-C2-N4-C5 -179°; C2-N4-C5-N6 63°; N4-C5-N6-O7 -178°; C5-N6-O7-H30 62°; N4-C5-P8-C9 -160°; hydrogen bond N4-H···O24 1.99 Å; hydrogen bond N6-H···O3 2.22 Å", "relative_energy_ev": 0.249}
{"conformer": "5", "shape": "C1-C2-N4-C5 175°; C2-N4-C5-N6 -70°; N4-C5-N6-O7 172°; C5-N6-O7-H30 126°; N4-C5-P8-C9 -80°", "relative_energy_ev": 0.289}

CC(=O)N[C@H](Nc1nnno1)[Si](C)(C)CC(C)C:

{"conformer": "1", "shape": "C1-C2-N4-C5 178°; C2-N4-C5-N6 -69°; N4-C5-N6-C7 -64°; C5-N6-C7-N8 -14°; N4-C5-Si12-C13 28°", "relative_energy_ev": 0.000}
{"conformer": "2", "shape": "C1-C2-N4-C5 176°; C2-N4-C5-N6 -65°; N4-C5-N6-C7 -66°; C5-N6-C7-N8 -14°; N4-C5-Si12-C13 26°", "relative_energy_ev": 0.012}
{"conformer": "3", "shape": "C1-C2-N4-C5 175°; C2-N4-C5-N6 -66°; N4-C5-N6-C7 -63°; C5-N6-C7-N8 -13°; N4-C5-Si12-C13 30°", "relative_energy_ev": 0.015}
{"conformer": "4", "shape": "C1-C2-N4-C5 176°; C2-N4-C5-N6 -64°; N4-C5-N6-C7 -63°; C5-N6-C7-N8 -15°; N4-C5-Si12-C13 141°", "relative_energy_ev": 0.035}
{"conformer": "5", "shape": "C1-C2-N4-C5 177°; C2-N4-C5-N6 -67°; N4-C5-N6-C7 -61°; C5-N6-C7-N8 -14°; N4-C5-Si12-C13 25°", "relative_energy_ev": 0.051}

CC(=O)N[C@](O)(NC[C@@H](C)OC(=O)c1nnsn1)c1ccccn1:

{"conformer": "1", "shape": "C1-C2-N4-C5 -162°; C2-N4-C5-O6 -53°; N4-C5-O6-H29 47°; N4-C5-N7-C8 76°; C5-N7-C8-C9 -171°; hydrogen bond O6-H···O3 1.84 Å", "relative_energy_ev": 0.000}
{"conformer": "2", "shape": "C1-C2-N4-C5 -162°; C2-N4-C5-O6 -53°; N4-C5-O6-H29 47°; N4-C5-N7-C8 74°; C5-N7-C8-C9 -159°; hydrogen bond O6-H···O3 1.85 Å", "relative_energy_ev": 0.087}
{"conformer": "3", "shape": "C1-C2-N4-C5 -169°; C2-N4-C5-O6 -42°; N4-C5-O6-H29 37°; N4-C5-N7-C8 50°; C5-N7-C8-C9 78°; hydrogen bond O6-H···O3 1.76 Å", "relative_energy_ev": 0.097}
{"conformer": "4", "shape": "C1-C2-N4-C5 176°; C2-N4-C5-O6 -64°; N4-C5-O6-H29 113°; N4-C5-N7-C8 -177°; C5-N7-C8-C9 -166°; hydrogen bond O6-H···N24 1.96 Å", "relative_energy_ev": 0.149}
{"conformer": "5", "shape": "C1-C2-N4-C5 179°; C2-N4-C5-O6 -51°; N4-C5-O6-H29 50°; N4-C5-N7-C8 172°; C5-N7-C8-C9 -173°; hydrogen bond O6-H···O3 1.96 Å", "relative_energy_ev": 0.160}

CC(=O)N[C@](O)(c1ccns1)[C@H]1[C@@H]2CCS[C@@H]21:

{"conformer": "1", "shape": "C1-C2-N4-C5 -178°; C2-N4-C5-O6 49°; N4-C5-O6-H22 -55°; N4-C5-C7-C8 -33°; N4-C5-C12-C13 -151°; hydrogen bond O6-H···O3 1.98 Å", "relative_energy_ev": 0.000}
{"conformer": "2", "shape": "C1-C2-N4-C5 -174°; C2-N4-C5-O6 49°; N4-C5-O6-H22 -55°; N4-C5-C7-C8 -34°; N4-C5-C12-C13 -152°; hydrogen bond O6-H···O3 1.98 Å", "relative_energy_ev": 0.077}
{"conformer": "3", "shape": "C1-C2-N4-C5 -177°; C2-N4-C5-O6 48°; N4-C5-O6-H22 -55°; N4-C5-C7-C8 155°; N4-C5-C12-C13 75°; hydrogen bond O6-H···O3 1.97 Å", "relative_energy_ev": 0.080}
{"conformer": "4", "shape": "C1-C2-N4-C5 171°; C2-N4-C5-O6 -35°; N4-C5-O6-H22 49°; N4-C5-C7-C8 -91°; N4-C5-C12-C13 -39°; hydrogen bond O6-H···O3 1.89 Å", "relative_energy_ev": 0.082}
{"conformer": "5", "shape": "C1-C2-N4-C5 174°; C2-N4-C5-O6 -36°; N4-C5-O6-H22 48°; N4-C5-C7-C8 -87°; N4-C5-C12-C13 -38°; hydrogen bond O6-H···O3 1.88 Å", "relative_energy_ev": 0.084}

CC(=O)N[C@H](O)[C@]1(OC(F)(F)F)C[C@H]2CC[C@@]2(NO)C1:

{"conformer": "1", "shape": "C1-C2-N4-C5 -168°; C2-N4-C5-O6 40°; N4-C5-O6-H26 -77°; N4-C5-C7-O8 -55°; C5-C7-O8-C9 -55°", "relative_energy_ev": 0.000}
{"conformer": "2", "shape": "C1-C2-N4-C5 -169°; C2-N4-C5-O6 -62°; N4-C5-O6-H26 59°; N4-C5-C7-O8 -56°; C5-C7-O8-C9 -55°; hydrogen bond O6-H···O3 2.02 Å", "relative_energy_ev": 0.010}
{"conformer": "3", "shape": "C1-C2-N4-C5 -171°; C2-N4-C5-O6 -61°; N4-C5-O6-H26 59°; N4-C5-C7-O8 -57°; C5-C7-O8-C9 -54°; hydrogen bond O6-H···O3 2.02 Å", "relative_energy_ev": 0.041}
{"conformer": "4", "shape": "C1-C2-N4-C5 -174°; C2-N4-C5-O6 -60°; N4-C5-O6-H26 59°; N4-C5-C7-O8 -57°; C5-C7-O8-C9 -54°; hydrogen bond O6-H···O3 2.01 Å", "relative_energy_ev": 0.042}
{"conformer": "5", "shape": "C1-C2-N4-C5 -172°; C2-N4-C5-O6 -62°; N4-C5-O6-H26 59°; N4-C5-C7-O8 -79°; C5-C7-O8-C9 59°; hydrogen bond O6-H···O3 2.00 Å; hydrogen bond N18-H···O6 2.08 Å", "relative_energy_ev": 0.107}

CC(=O)N[C@H](O)[C@H]1CCCCN1C(F)F:

{"conformer": "1", "shape": "C1-C2-N4-C5 -173°; C2-N4-C5-O6 -60°; N4-C5-O6-H21 59°; N4-C5-C7-C8 -171°; C11-N12-C13-F14 -57°; C5 on C7 axial; C13 on N12 axial; hydrogen bond O6-H···O3 2.05 Å", "relative_energy_ev": 0.000}
{"conformer": "2", "shape": "C1-C2-N4-C5 -168°; C2-N4-C5-O6 -140°; N4-C5-O6-H21 61°; N4-C5-C7-C8 -179°; C11-N12-C13-F14 156°; C5 on C7 axial; C13 on N12 axial", "relative_energy_ev": 0.096}
{"conformer": "3", "shape": "C1-C2-N4-C5 174°; C2-N4-C5-O6 -60°; N4-C5-O6-H21 62°; N4-C5-C7-C8 -75°; C11-N12-C13-F14 -53°; hydrogen bond O6-H···O3 2.18 Å", "relative_energy_ev": 0.126}
{"conformer": "4", "shape": "C1-C2-N4-C5 -173°; C2-N4-C5-O6 -61°; N4-C5-O6-H21 57°; N4-C5-C7-C8 158°; C11-N12-C13-F14 161°; C5 on C7 equatorial; C13 on N12 equatorial; hydrogen bond O6-H···O3 1.99 Å", "relative_energy_ev": 0.172}
{"conformer": "5", "shape": "C1-C2-N4-C5 170°; C2-N4-C5-O6 53°; N4-C5-O6-H21 -51°; N4-C5-C7-C8 175°; C11-N12-C13-F14 167°; hydrogen bond O6-H···O3 1.93 Å", "relative_energy_ev": 0.216}